Isomers (calculated, isolated molecules, 298.15 K, from a machine-learned potential, ±0.9 kJ/mol)

**C7H11NO2**

isomer	ΔH relative to the lowest isomer listed (kJ/mol)
CC(=O)C/C=C/C(=O)CN	0.0
CC(=O)C/C=C\C(=O)CN	0.1

**C7H8O3**

isomer	ΔH relative to the lowest isomer listed (kJ/mol)
C=C[C@@H]1COC(=O)[C@H]1C=O	0.0
C=C[C@@H]1COC(=O)[C@@H]1C=O	8.6

**C13H17NO3**

isomer	ΔH relative to the lowest isomer listed (kJ/mol)
COc1ccc([C@@H]2C(=O)OC[C@H]2N(C)C)cc1	0.0
COc1ccc([C@@H]2C(=O)OC[C@@H]2N(C)C)cc1	9.1

**C14H24N4O3S2**

isomer	ΔH relative to the lowest isomer listed (kJ/mol)
C#C[C@@H]1N[C@@]2(NO)SCN[C@H]2[C@H](S)C[C@]1(CCO)CNC(C)=O	0.0
C#C[C@@H]1N[C@@]2(NO)SCN[C@@H]2[C@@H](S)C[C@]1(CCO)CNC(C)=O	10.7
C#C[C@@H]1N[C@@]2(NO)SCN[C@@H]2[C@H](S)C[C@@]1(CCO)CNC(C)=O	15.6
C#C[C@@H]1N[C@@]2(NO)SCN[C@H]2[C@H](S)C[C@@]1(CCO)CNC(C)=O	18.7

**C11H11NO2**

isomer	ΔH relative to the lowest isomer listed (kJ/mol)
C=C/C=N/C(=O)COc1ccccc1	0.0
C=C/C=N\C(=O)COc1ccccc1	7.5

**C8H18BrNSi**

isomer	ΔH relative to the lowest isomer listed (kJ/mol)
C[Si](C)(C)N[C@@H]1CC[C@@H](Br)C1	0.0
C[Si](C)(C)N[C@@H]1CC[C@H](Br)C1	2.8